One bond to hydrogen stretched or pressed, calculated positions (Å) and forces (eV/Å, ±0.009). Atoms in the order of the SMILES, hydrogens last

molecule,bond,relaxed length (Å),length (Å),"force on H, away from its neighbour (eV/Å)",energy above the relaxed shape (eV)
CC(C)(C)/C=N\OC(=O)Cc1ccncc1,C15–H31,1.082,0.952,6.645,0.379
CC(=O)O/C=C/C(=O)OCc1ccc(C)cc1,C15–H28,1.087,1.196,-2.651,0.159
CO[C@@H](O)/C=C\S,C1–H8,1.089,0.960,6.348,0.363
CC(=O)CC/C(O)=C\C(N)=O,N10–H22,1.003,0.923,4.882,0.180
C=C[C@@H](N/C=C\COC)c1ccc(C#N)cc1,C3–H21,1.094,1.422,-4.219,0.945
CN(C)C/C=C\c1ccc(Cl)cc1,C12–H26,1.080,1.404,-4.826,1.051

CC(C)(C)/C=N\OC(=O)Cc1ccncc1:

atom x y z Fx Fy Fz
C1 -0.874 -2.697 2.260 0.029 -0.007 0.015
C2 -0.719 -1.669 1.138 -0.009 -0.010 0.010
C3 -0.031 -2.340 -0.055 0.031 0.022 -0.010
C4 0.120 -0.495 1.652 -0.003 0.012 -0.010
C5 -2.110 -1.204 0.762 -0.019 -0.012 0.013
N6 -2.519 -0.366 -0.109 0.009 0.017 -0.017
O7 -1.417 0.170 -0.833 -0.010 0.006 -0.005
C8 -1.766 1.232 -1.613 0.019 -0.016 -0.004
O9 -2.852 1.721 -1.682 -0.015 0.007 0.006
C10 -0.541 1.687 -2.381 -0.016 0.030 -0.001
C11 0.677 1.805 -1.507 -0.011 0.019 -0.002
C12 1.746 0.924 -1.613 -0.030 0.001 -0.011
C13 2.824 1.058 -0.745 0.042 -0.018 0.013
N14 2.902 1.992 0.203 0.090 -0.139 -0.073
C15 1.873 2.840 0.295 -0.592 -4.406 -4.595
C16 0.754 2.790 -0.526 0.045 -0.112 -0.082
H17 -1.362 -2.258 3.131 -0.005 0.000 -0.009
H18 0.106 -3.061 2.569 -0.013 0.008 -0.003
H19 -1.464 -3.553 1.931 -0.012 -0.003 -0.004
H20 -0.637 -3.157 -0.446 0.004 -0.003 0.001
H21 0.926 -2.751 0.271 -0.013 0.004 -0.003
H22 0.154 -1.629 -0.857 -0.007 -0.016 0.011
H23 1.093 -0.865 1.976 0.006 -0.003 0.002
H24 0.278 0.255 0.881 0.001 -0.010 0.008
H25 -0.363 -0.020 2.506 0.001 0.003 0.000
H26 -2.949 -1.629 1.306 0.005 0.000 0.000
H27 -0.362 0.965 -3.179 -0.001 -0.011 -0.008
H28 -0.796 2.642 -2.836 0.003 -0.022 0.009
H29 1.743 0.136 -2.355 0.000 0.015 0.010
H30 3.664 0.378 -0.814 -0.008 0.006 0.000
H31 1.939 3.505 0.973 0.480 4.634 4.738
H32 -0.047 3.505 -0.394 -0.005 0.007 0.006

CC(=O)O/C=C/C(=O)OCc1ccc(C)cc1:

atom x y z Fx Fy Fz
C1 -2.591 5.653 -2.186 -0.006 0.012 0.019
C2 -2.787 4.388 -1.416 0.034 -0.012 -0.036
O3 -3.559 4.204 -0.522 -0.029 0.003 0.038
O4 -1.933 3.420 -1.888 0.003 -0.001 -0.009
C5 -1.988 2.196 -1.285 -0.028 0.016 0.027
C6 -1.198 1.215 -1.713 0.017 -0.036 0.003
C7 -1.269 -0.096 -1.046 -0.012 0.034 -0.022
O8 -1.988 -0.371 -0.116 0.002 -0.010 0.005
O9 -0.419 -0.961 -1.626 0.002 0.005 0.010
C10 -0.367 -2.278 -1.032 -0.016 -0.010 -0.008
C11 0.618 -2.329 0.096 -0.011 0.014 0.022
C12 0.216 -2.104 1.411 0.037 -0.008 0.006
C13 1.146 -2.136 2.444 -0.055 0.017 -0.013
C14 2.493 -2.389 2.193 -0.058 -0.017 0.111
C15 3.499 -2.396 3.309 -1.045 -0.372 2.070
C16 2.889 -2.618 0.875 0.014 0.001 0.020
C17 1.964 -2.587 -0.159 0.005 -0.008 -0.036
H18 -1.552 5.967 -2.115 -0.005 -0.003 -0.005
H19 -2.813 5.475 -3.236 0.005 0.000 -0.005
H20 -3.246 6.420 -1.789 0.001 -0.001 -0.004
H21 -2.690 2.090 -0.471 0.011 0.002 -0.011
H22 -0.506 1.349 -2.530 0.006 0.004 -0.010
H23 -1.365 -2.551 -0.700 0.010 0.001 0.000
H24 -0.058 -2.925 -1.848 0.005 -0.006 0.000
H25 -0.824 -1.895 1.618 -0.010 0.005 0.000
H26 0.819 -1.963 3.462 0.012 -0.012 -0.014
H27 4.024 -1.442 3.361 -0.041 -0.003 0.089
H28 2.971 -2.580 4.366 1.185 0.408 -2.336
H29 4.247 -3.174 3.159 -0.045 -0.019 0.082
H30 3.929 -2.827 0.660 0.013 -0.005 -0.009
H31 2.287 -2.772 -1.177 0.000 0.003 0.016

CO[C@@H](O)/C=C\S:

atom x y z Fx Fy Fz
C1 0.112 0.391 2.423 1.541 -5.818 0.683
O2 0.768 -0.073 1.256 0.074 -0.087 -0.127
C3 -0.047 -0.017 0.125 0.027 -0.042 0.003
O4 -0.381 1.313 -0.224 0.002 0.030 0.014
C5 0.677 -0.746 -0.965 0.019 0.011 0.045
C6 0.187 -0.959 -2.190 0.000 -0.001 -0.008
S7 -1.347 -0.435 -2.846 -0.007 -0.002 -0.006
H8 -0.143 1.312 2.336 -1.665 6.094 -0.624
H9 -0.778 -0.210 2.626 0.039 -0.086 0.026
H10 0.815 0.281 3.242 0.001 -0.098 0.003
H11 -1.017 -0.483 0.338 0.001 0.006 -0.003
H12 0.407 1.715 -0.604 -0.014 -0.007 0.008
H13 1.649 -1.144 -0.706 -0.017 0.003 -0.003
H14 0.763 -1.532 -2.904 0.000 -0.004 -0.013
H15 -1.629 0.462 -1.894 0.000 -0.001 0.002

CC(=O)CC/C(O)=C\C(N)=O:

atom x y z Fx Fy Fz
C1 -1.175 -2.192 2.505 0.018 0.013 0.016
C2 -1.041 -1.742 1.078 -0.009 0.006 0.021
O3 -0.963 -2.548 0.169 0.004 -0.008 -0.021
C4 -1.020 -0.253 0.836 -0.022 -0.012 -0.002
C5 -0.951 0.149 -0.634 0.019 0.028 0.013
C6 0.388 -0.110 -1.261 0.008 0.033 0.000
O7 0.592 -1.350 -1.749 0.000 -0.007 -0.002
C8 1.375 0.796 -1.400 -0.024 -0.043 -0.002
C9 1.303 2.175 -0.905 0.056 -0.147 -0.068
N10 2.316 2.980 -1.351 0.344 -4.602 -1.080
O11 0.463 2.603 -0.124 -0.021 0.047 0.029
H12 -0.331 -1.817 3.085 -0.010 -0.009 -0.009
H13 -1.205 -3.276 2.554 0.003 0.001 -0.001
H14 -2.078 -1.772 2.947 -0.007 0.001 -0.002
H15 -0.187 0.185 1.391 0.006 0.006 0.004
H16 -1.924 0.160 1.293 0.014 -0.003 0.001
H17 -1.165 1.210 -0.700 0.004 -0.014 -0.003
H18 -1.701 -0.405 -1.199 -0.014 -0.011 -0.012
H19 -0.068 -1.938 -1.345 0.002 -0.002 -0.002
H20 2.280 0.474 -1.898 -0.009 0.013 0.010
H21 2.854 2.715 -2.154 -0.025 -0.045 0.053
H22 2.244 3.879 -1.153 -0.335 4.754 1.059

C=C[C@@H](N/C=C\COC)c1ccc(C#N)cc1:

atom x y z Fx Fy Fz
C1 -2.510 2.697 0.824 -0.057 -0.031 0.052
C2 -1.274 2.720 0.334 0.366 0.078 0.095
C3 -0.190 1.737 0.680 2.116 1.619 1.671
N4 -0.683 0.669 1.537 0.365 0.327 0.129
C5 0.254 -0.029 2.287 0.028 -0.062 0.046
C6 0.165 -1.322 2.631 -0.012 -0.021 0.003
C7 -0.959 -2.222 2.201 0.043 -0.038 -0.023
O8 -1.349 -2.047 0.843 -0.005 0.014 0.006
C9 -0.350 -2.479 -0.062 0.004 -0.033 0.020
C10 0.464 1.164 -0.567 0.263 0.179 0.264
C11 -0.309 0.803 -1.672 -0.076 0.047 0.075
C12 0.268 0.178 -2.766 0.049 -0.031 -0.032
C13 1.638 -0.096 -2.765 -0.045 0.001 -0.023
C14 2.238 -0.750 -3.891 0.004 0.005 0.009
N15 2.722 -1.283 -4.798 0.000 -0.002 -0.008
C16 2.423 0.268 -1.670 0.001 -0.014 0.023
C17 1.831 0.894 -0.582 0.074 -0.040 -0.034
H18 -2.813 1.945 1.538 -0.005 0.012 0.014
H19 -3.235 3.442 0.530 0.017 -0.025 -0.016
H20 -0.986 3.490 -0.375 -0.005 -0.049 0.023
H21 0.814 2.425 1.415 -2.974 -2.051 -2.180
H22 -1.311 0.041 1.050 -0.034 0.001 -0.077
H23 1.085 0.570 2.640 -0.025 0.015 -0.014
H24 0.926 -1.727 3.283 -0.016 0.009 -0.010
H25 -0.683 -3.268 2.368 -0.009 0.024 -0.005
H26 -1.863 -2.020 2.778 -0.025 0.004 0.016
H27 0.559 -1.881 0.028 0.008 0.013 0.001
H28 -0.103 -3.530 0.115 -0.008 0.016 -0.004
H29 -0.758 -2.369 -1.062 -0.007 0.005 -0.015
H30 -1.371 1.010 -1.671 0.001 0.001 -0.007
H31 -0.331 -0.102 -3.621 0.000 0.006 0.010
H32 3.482 0.058 -1.677 -0.007 0.006 -0.001
H33 2.441 1.172 0.268 -0.032 0.016 -0.008

CN(C)C/C=C\c1ccc(Cl)cc1:

atom x y z Fx Fy Fz
C1 0.191 -0.943 2.853 -0.009 0.024 0.023
N2 -0.684 -0.264 1.915 0.010 -0.010 -0.026
C3 -1.910 0.145 2.575 -0.014 0.009 0.021
C4 -0.963 -1.150 0.786 -0.005 -0.013 0.000
C5 -1.798 -0.518 -0.290 0.033 -0.001 -0.002
C6 -1.333 0.149 -1.356 -0.023 -0.001 -0.026
C7 0.067 0.454 -1.680 0.054 0.013 0.063
C8 1.028 0.722 -0.699 0.010 -0.002 0.010
C9 2.344 0.996 -1.050 -0.109 -0.021 0.002
C10 2.705 1.007 -2.390 0.229 0.048 -0.359
Cl11 4.346 1.345 -2.828 0.004 0.003 0.028
C12 1.767 0.769 -3.386 1.080 0.071 -4.018
C13 0.455 0.502 -3.023 0.010 -0.017 -0.362
H14 0.410 -0.284 3.692 -0.001 -0.010 -0.016
H15 1.127 -1.202 2.360 0.017 -0.006 -0.007
H16 -0.258 -1.868 3.248 -0.007 -0.008 0.010
H17 -2.541 0.695 1.880 0.005 -0.006 0.001
H18 -2.479 -0.715 2.963 0.003 0.007 -0.008
H19 -1.668 0.800 3.410 -0.004 -0.005 -0.004
H20 -0.004 -1.461 0.368 -0.004 0.009 0.001
H21 -1.476 -2.061 1.138 0.003 0.003 0.000
H22 -2.869 -0.659 -0.222 -0.004 0.010 -0.001
H23 -2.058 0.477 -2.094 0.004 0.000 0.001
H24 0.730 0.745 0.342 -0.002 0.002 0.008
H25 3.083 1.212 -0.294 0.018 -0.002 -0.014
H26 2.153 0.801 -4.735 -1.297 -0.101 4.647
H27 -0.281 0.317 -3.795 0.002 0.004 0.028